Isomers, calculated (gas phase, 298.15 K, machine-learned potential, ±1.2 kJ/mol)

C12H12N4O3

isomer                                  ΔH relative to the lowest isomer listed (kJ/mol)
Nc1cc(N/C=N\O)c(O)c(C(=O)c2cc[nH]c2)c1  0.0
Nc1cc(N/C=N/O)c(O)c(C(=O)c2cc[nH]c2)c1  9.5

C4H11NS

isomer      ΔH relative to the lowest isomer listed (kJ/mol)
CC(C)(N)CS  0.0
CN(C)CCS    70.3
CSCN(C)C    76.9